# Electron affinities of radicals (computed, gas phase, 298.15 K, from a machine-learned potential, ±2 kJ/mol)

radical	anion	electron affinity (kJ/mol)
[CH2]C(=O)CNc1cccc(Cl)c1	[CH2-]C(=O)CNc1cccc(Cl)c1	237
CC(=O)[CH]Nc1cccc(Cl)c1	CC(=O)[CH-]Nc1cccc(Cl)c1	166
CC(=O)C[N]c1cccc(Cl)c1	CC(=O)C[N-]c1cccc(Cl)c1	228
[CH2]C(=O)CNc1cccc(F)c1	[CH2-]C(=O)CNc1cccc(F)c1	235
CC(=O)[CH]Nc1cccc(F)c1	CC(=O)[CH-]Nc1cccc(F)c1	162
CC(=O)C[N]c1cccc(F)c1	CC(=O)C[N-]c1cccc(F)c1	221
[CH2]C(=O)CNc1cccc(N(C)C)c1	[CH2-]C(=O)CNc1cccc(N(C)C)c1	219
CC(=O)[CH]Nc1cccc(N(C)C)c1	CC(=O)[CH-]Nc1cccc(N(C)C)c1	139
CC(=O)C[N]c1cccc(N(C)C)c1	CC(=O)C[N-]c1cccc(N(C)C)c1	188